**Bond dissociation enthalpy by substituent (calculated, isolated molecules, 298.15 K, ±3 kJ/mol)**

substituent	molecule	product	bond dissociation enthalpy (kJ/mol)
aminomethyl	NCc1ccccc1Cc1ccccc1	NCc1ccc[c]c1Cc1ccccc1 + [H]	468.4
isopropyl	CC(C)c1ccccc1Cc1ccccc1	CC(C)c1ccc[c]c1Cc1ccccc1 + [H]	469.1
methylthio	CSc1ccccc1Cc1ccccc1	CSc1ccc[c]c1Cc1ccccc1 + [H]	469.4
ethyl	CCc1ccccc1Cc1ccccc1	CCc1ccc[c]c1Cc1ccccc1 + [H]	469.4
amino	Nc1ccccc1Cc1ccccc1	Nc1ccc[c]c1Cc1ccccc1 + [H]	470.1
methyl	Cc1ccccc1Cc1ccccc1	Cc1ccc[c]c1Cc1ccccc1 + [H]	470.1
hydroxymethyl	OCc1ccccc1Cc1ccccc1	OCc1ccc[c]c1Cc1ccccc1 + [H]	470.1
hydroxy	Oc1ccccc1Cc1ccccc1	Oc1ccc[c]c1Cc1ccccc1 + [H]	470.2
acetamido	CC(=O)Nc1ccccc1Cc1ccccc1	CC(=O)Nc1ccc[c]c1Cc1ccccc1 + [H]	470.6
vinyl	C=Cc1ccccc1Cc1ccccc1	C=Cc1ccc[c]c1Cc1ccccc1 + [H]	470.7
H	benzylbenzene (c1ccc(Cc2ccccc2)cc1)	[c]1ccccc1Cc1ccccc1 + [H]	471.0
methylsulfonyl	CS(=O)(=O)c1ccccc1Cc1ccccc1	CS(=O)(=O)c1ccc[c]c1Cc1ccccc1 + [H]	471.4
carbamoyl	NC(=O)c1ccccc1Cc1ccccc1	NC(=O)c1ccc[c]c1Cc1ccccc1 + [H]	471.4
methoxycarbonyl	COC(=O)c1ccccc1Cc1ccccc1	COC(=O)c1ccc[c]c1Cc1ccccc1 + [H]	471.7
formyl	O=Cc1ccccc1Cc1ccccc1	O=Cc1ccc[c]c1Cc1ccccc1 + [H]	471.7
fluoro	Fc1ccccc1Cc1ccccc1	Fc1ccc[c]c1Cc1ccccc1 + [H]	471.7
carboxy	O=C(O)c1ccccc1Cc1ccccc1	O=C(O)c1ccc[c]c1Cc1ccccc1 + [H]	471.8
acetoxy	CC(=O)Oc1ccccc1Cc1ccccc1	CC(=O)Oc1ccc[c]c1Cc1ccccc1 + [H]	472.0
ethynyl	C#Cc1ccccc1Cc1ccccc1	C#Cc1ccc[c]c1Cc1ccccc1 + [H]	472.2
trifluoromethyl	FC(F)(F)c1ccccc1Cc1ccccc1	FC(F)(F)c1ccc[c]c1Cc1ccccc1 + [H]	473.4